# Calculated conformers (isolated molecules, atoms numbered as in the SMILES, hydrogens last, ±0.4 kJ/mol)

## C#C[C@@H](O[C@@H]1CSC[C@@H]1[C@@H](O)c1ccc(C)cc1)n1cncn1

| conformer | shape | relative energy (kJ/mol) |
| --- | --- | --- |
| 1 | C2-C3-O4-C5 -170°; C3-O4-C5-C6 -95°; C8-C9-C10-O11 -52°; C9-C10-O11-H33 -42°; C9-C10-C12-C13 -99°; hydrogen bond O11-H···O4 1.97 Å | 0.00 |
| 2 | C2-C3-O4-C5 -52°; C3-O4-C5-C6 -66°; C8-C9-C10-O11 65°; C9-C10-O11-H33 179°; C9-C10-C12-C13 109° | 2.38 |
| 3 | C2-C3-O4-C5 81°; C3-O4-C5-C6 -68°; C8-C9-C10-O11 64°; C9-C10-O11-H33 177°; C9-C10-C12-C13 110° | 5.45 |
| 4 | C2-C3-O4-C5 62°; C3-O4-C5-C6 -138°; C8-C9-C10-O11 -60°; C9-C10-O11-H33 39°; C9-C10-C12-C13 68° | 6.51 |
| 5 | C2-C3-O4-C5 -73°; C3-O4-C5-C6 -70°; C8-C9-C10-O11 57°; C9-C10-O11-H33 168°; C9-C10-C12-C13 -63° | 7.26 |

## C#C[C@@H](O[C@@H]1CSC[C@H]1[C@@H](O)c1ccc(C)cc1)n1cncn1

| conformer | shape | relative energy (kJ/mol) |
| --- | --- | --- |
| 1 | C2-C3-O4-C5 -172°; C3-O4-C5-C6 -93°; C8-C9-C10-O11 -170°; C9-C10-O11-H33 -37°; C9-C10-C12-C13 102°; hydrogen bond O11-H···O4 1.97 Å | 0.00 |
| 2 | C2-C3-O4-C5 -158°; C3-O4-C5-C6 -154°; C8-C9-C10-O11 178°; C9-C10-O11-H33 175°; C9-C10-C12-C13 103° | 0.59 |
| 3 | C2-C3-O4-C5 55°; C3-O4-C5-C6 -105°; C8-C9-C10-O11 67°; C9-C10-O11-H33 -45°; C9-C10-C12-C13 72° | 2.37 |
| 4 | C2-C3-O4-C5 -143°; C3-O4-C5-C6 -69°; C8-C9-C10-O11 172°; C9-C10-O11-H33 170°; C9-C10-C12-C13 108° | 2.79 |
| 5 | C2-C3-O4-C5 -77°; C3-O4-C5-C6 -83°; C8-C9-C10-O11 177°; C9-C10-O11-H33 173°; C9-C10-C12-C13 106° | 4.42 |

## C#C[C@@H](OCC)[C@@H](O)N(C(C)=O)c1c(C(C)C)n[nH]c1C#CNO

| conformer | shape | relative energy (kJ/mol) |
| --- | --- | --- |
| 1 | C2-C3-O4-C5 -64°; C3-O4-C5-C6 -65°; C2-C3-C7-O8 57°; C3-C7-O8-H33 74°; C3-C7-N9-C10 158° | 0.00 |
| 2 | C2-C3-O4-C5 -89°; C3-O4-C5-C6 73°; C2-C3-C7-O8 -178°; C3-C7-O8-H33 47°; C3-C7-N9-C10 113°; hydrogen bond O8-H···O4 2.17 Å | 0.65 |
| 3 | C2-C3-O4-C5 -65°; C3-O4-C5-C6 -178°; C2-C3-C7-O8 -43°; C3-C7-O8-H33 67°; C3-C7-N9-C10 148° | 7.75 |
| 4 | C2-C3-O4-C5 -71°; C3-O4-C5-C6 -176°; C2-C3-C7-O8 170°; C3-C7-O8-H33 -175°; C3-C7-N9-C10 -175°; hydrogen bond O8-H···O12 1.89 Å | 12.72 |
| 5 | C2-C3-O4-C5 39°; C3-O4-C5-C6 169°; C2-C3-C7-O8 -57°; C3-C7-O8-H33 -158°; C3-C7-N9-C10 79° | 14.02 |